Bond dissociation enthalpies of ON=CC1CSCN1, computed (gas phase, 298.15 K, from a machine-learned potential, ±0.5 kcal/mol):

bond: radicals formed | bond dissociation enthalpy (kcal/mol)
N-O: [OH] (hydroxyl radical) + [N]=CC1CSCN1 | 62.1
C-H: ON=C[C]1CSCN1 + [H] (hydrogen atom) | 79.1
O-H: [O]N=CC1CSCN1 + [H] (hydrogen atom) | 84.6
C-H: ON=CC1CS[CH]N1 + [H] (hydrogen atom) | 89.9
C-C: [CH]=NO + [CH]1CSCN1 | 90.7
C-H: ON=CC1[CH]SCN1 + [H] (hydrogen atom) | 91.7
N-H: ON=CC1CSC[N]1 + [H] (hydrogen atom) | 94.3
C-H: ON=[C]C1CSCN1 + [H] (hydrogen atom) | 105.1